## Proton affinities (calculated, isolated molecules, 298.15 K, ±0.6 kcal/mol)

### CP(C)C1(S)CCC(F)(S)OC1(O)S(C)(=O)=O

| ion formed | atom | proton affinity (kcal/mol) |
| --- | --- | --- |
| C[PH+](C)C1(S)CCC(F)(S)OC1(O)S(C)(=O)=O | P | 230.0 |
| CP(C)C1(S)CCC(F)(S)OC1(O)S(C)(=O)=[OH+] | O | 205.8 |
| CP(C)C1([SH2+])CCC(F)(S)OC1(O)S(C)(=O)=O | S | 199.9 |
| CP(C)C1(S)CCC(F)(S)OC1([OH2+])S(C)(=O)=O | O | 190.6 |
| CP(C)C1(S)CCC(F)(S)[OH+]C1(O)S(C)(=O)=O | O | 188.3 |

### CP(C)C1(S)CCCCC1

| ion formed | atom | proton affinity (kcal/mol) |
| --- | --- | --- |
| C[PH+](C)C1(S)CCCCC1 | P | 232.6 |
| CP(C)C1([SH2+])CCCCC1 | S | 199.3 |

### CP(C)C12CCCC(OC(F)(F)F)C1NSC2

| ion formed | atom | proton affinity (kcal/mol) |
| --- | --- | --- |
| C[PH+](C)C12CCCC(OC(F)(F)F)C1NSC2 | P | 231.0 |
| CP(C)C12CCCC(OC(F)(F)F)C1[NH2+]SC2 | N | 223.7 |
| CP(C)C12CCCC(OC(F)(F)F)C1N[SH+]C2 | S | 204.9 |

### CP(C)C1CC(C=O)S1

| ion formed | atom | proton affinity (kcal/mol) |
| --- | --- | --- |
| C[PH+](C)C1CC(C=O)S1 | P | 226.8 |
| CP(C)C1CC(C=O)[SH+]1 | S | 200.6 |